# Conformers of CCc1ncccc1[SiH3] (calculated, isolated molecules, atoms numbered as in the SMILES, hydrogens last, machine-learned potential, ±0.4 kJ/mol)

{"conformer": "1", "shape": "C1-C2-C3-N4 -82°", "energy_above_the_lowest_kj_per_mol": 0.0}
{"conformer": "2", "shape": "C1-C2-C3-N4 0°", "energy_above_the_lowest_kj_per_mol": 2.5}